Computed enthalpies of isomers (gas phase, 298.15 K, machine-learned potential, ±0.2 kcal/mol):

C10H15N3

| isomer | enthalpy above the lowest of these (kcal/mol) |
| --- | --- |
| c1[nH]nc2c1[C@@H]1CCCCC[C@@H]1N2 | 0.0 |
| c1[nH]nc2c1[C@@H]1CCCCC[C@H]1N2 | 0.5 |

C6H6F4

| isomer | enthalpy above the lowest of these (kcal/mol) |
| --- | --- |
| C=C(/C=C/C(F)(F)F)CF | 0.0 |
| C=C(/C=C\C(F)(F)F)CF | 5.2 |

C7H8N2O3

| isomer | enthalpy above the lowest of these (kcal/mol) |
| --- | --- |
| COC[C@@H]1C(=O)NC(=O)[C@H]1C#N | 0.0 |
| COC[C@@H]1C(=O)NC(=O)[C@@H]1C#N | 0.3 |

C11H16OS

| isomer | enthalpy above the lowest of these (kcal/mol) |
| --- | --- |
| C=CC[C@@H](C=C)S/C=C\CC(C)=O | 0.0 |
| C=CC[C@@H](C=C)S/C=C/CC(C)=O | 1.3 |

C15H14S

| isomer | enthalpy above the lowest of these (kcal/mol) |
| --- | --- |
| Cc1ccc(/C=C/c2cccc(S)c2)cc1 | 0.0 |
| Cc1ccc(/C=C\c2cccc(S)c2)cc1 | 2.5 |

C12H22BNO3

| isomer | enthalpy above the lowest of these (kcal/mol) |
| --- | --- |
| CC(C)[C@@H]1C[C@@H](/C=N/O)[C@H]1COB(O)C1CC1 | 0.0 |
| CC(C)[C@@H]1C[C@@H](/C=N\O)[C@H]1COB(O)C1CC1 | 0.9 |
| CC(C)[C@@H]1C[C@@H](/C=N\O)[C@@H]1COB(O)C1CC1 | 1.2 |
| CC(C)[C@@H]1C[C@@H](/C=N/O)[C@@H]1COB(O)C1CC1 | 1.7 |